Effects of one substituent (calculated, isolated molecules, 298.15 K, ±0.02 eV)

**Bond dissociation enthalpy**

substituent: molecule, product, bond dissociation enthalpy (eV)
- dimethylamino: CSCCc1cccc(N(C)C)c1, CSCCc1cc[c]c(N(C)C)c1 + [H], 4.836
- acetyl: CSCCc1cccc(C(C)=O)c1, CSCCc1cc[c]c(C(C)=O)c1 + [H], 4.863
- nitro: CSCCc1cccc([N+](=O)[O-])c1, CSCCc1cc[c]c([N+](=O)[O-])c1 + [H], 5.020
- methoxycarbonyl: COC(=O)c1cccc(CCSC)c1, COC(=O)c1[c]ccc(CCSC)c1 + [H], 4.940
- ethyl: CCc1cccc(CCSC)c1, CCc1[c]ccc(CCSC)c1 + [H], 4.887
- cyclopropyl: CSCCc1cccc(C2CC2)c1, CSCCc1cc[c]c(C2CC2)c1 + [H], 4.883
- bromo: CSCCc1cccc(Br)c1, CSCCc1cc[c]c(Br)c1 + [H], 4.955
- tert-butyl: CSCCc1cccc(C(C)(C)C)c1, CSCCc1cc[c]c(C(C)(C)C)c1 + [H], 4.837
- formyl: CSCCc1cccc(C=O)c1, CSCCc1cc[c]c(C=O)c1 + [H], 4.927
- acetoxy: CSCCc1cccc(OC(C)=O)c1, CSCCc1cc[c]c(OC(C)=O)c1 + [H], 4.982
- acetamido: CSCCc1cccc(NC(C)=O)c1, CSCCc1cc[c]c(NC(C)=O)c1 + [H], 4.907
- fluoro: CSCCc1cccc(F)c1, CSCCc1cc[c]c(F)c1 + [H], 5.004

**Deprotonation enthalpy**

substituent: molecule, product, deprotonation enthalpy (eV)
- formyl: O=CCSCF, O=C[CH-]SCF, 15.094
- methoxycarbonyl: COC(=O)CSCF, COC(=O)[CH-]SCF, 15.366
- cyano: N#CCSCF, N#C[CH-]SCF, 15.261
- carboxy: O=C(O)CSCF, O=C(O)[CH-]SCF, 15.233
- carbamoyl: NC(=O)CSCF, NC(=O)[CH-]SCF, 15.470
- nitro: O=[N+]([O-])CSCF, O=[N+]([O-])[CH-]SCF, 14.803
- acetyl: CC(=O)CSCF, CC(=O)[CH-]SCF, 15.219
- methylsulfonyl: CS(=O)(=O)CSCF, CS(=O)(=O)[CH-]SCF, 15.177

**Hydrogenation of the C=O bond with [H][H]**

substituent: molecule, product, reaction enthalpy (eV)
- acetoxy: COC(=O)C(O)C(=O)COC(C)=O, COC(=O)C(O)C(O)COC(C)=O, -0.744
- chloromethyl: COC(=O)C(O)C(=O)CCCl, COC(=O)C(O)C(O)CCCl, -0.809
- acetamido: COC(=O)C(O)C(=O)CNC(C)=O, COC(=O)C(O)C(O)CNC(C)=O, -0.891
- 4-aminophenyl: COC(=O)C(O)C(=O)Cc1ccc(N)cc1, COC(=O)C(O)C(O)Cc1ccc(N)cc1, -0.699
- H: COC(=O)C(O)C(C)=O, COC(=O)C(O)C(C)O, -0.798
- 4-chlorophenyl: COC(=O)C(O)C(=O)Cc1ccc(Cl)cc1, COC(=O)C(O)C(O)Cc1ccc(Cl)cc1, -0.810